Relaxed molecules, calculated positions (Å). Atoms in the order of the SMILES, hydrogens last

25
C12H7F4NO
F 2.776 -1.995 -3.654
C 2.078 -1.557 -2.594
C 1.366 -2.469 -1.839
C 0.649 -2.004 -0.745
C 0.640 -0.648 -0.412
C -0.102 -0.199 0.786
C -0.013 -0.894 1.986
C -0.728 -0.471 3.103
C -1.519 0.656 2.983
N -1.631 1.346 1.841
C -0.949 0.921 0.807
O -1.063 1.600 -0.388
C -1.882 2.682 -0.483
F -3.151 2.389 -0.243
F -1.785 3.105 -1.735
F -1.516 3.673 0.316
C 1.368 0.243 -1.203
C 2.095 -0.206 -2.296
H 1.373 -3.515 -2.111
H 0.074 -2.702 -0.153
H 0.632 -1.759 2.044
H -0.663 -0.999 4.042
H -2.091 1.034 3.819
H 1.374 1.296 -0.960
H 2.668 0.471 -2.911

Bonds of each atom but hydrogen, with their lengths:
F1: C2 1.343
C2: F1 1.343, C3 1.382, C18 1.384
C3: C2 1.382, C4 1.388, H19 1.081
C4: C3 1.388, C5 1.396, H20 1.081
C5: C4 1.396, C6 1.479, C17 1.396
C6: C5 1.479, C7 1.390, C11 1.404
C7: C6 1.390, C8 1.392, H21 1.081
C8: C7 1.392, C9 1.382, H22 1.079
C9: C8 1.382, N10 1.339, H23 1.081
N10: C9 1.339, C11 1.310
C11: C6 1.404, N10 1.310, O12 1.379
O12: C11 1.379, C13 1.360
C13: O12 1.360, F14 1.324, F15 1.325, F16 1.325
F14: C13 1.324
F15: C13 1.325
F16: C13 1.325
C17: C5 1.396, C18 1.387, H24 1.081
C18: C2 1.384, C17 1.387, H25 1.079

Aromatic bonds: C2:C3, C2:C18, C3:C4, C4:C5, C5:C17, C6:C7, C6:C11, C7:C8, C8:C9, C9:N10, N10:C11, C17:C18

SMILES: Fc1ccc(-c2cccnc2OC(F)(F)F)cc1


11
C3H5FO2
O -1.324 -1.363 -0.433
C -0.305 -1.383 0.218
C 0.669 -0.239 0.302
C 0.076 1.108 -0.067
O -0.543 1.138 -1.287
F -0.827 1.436 0.942
H -0.029 -2.292 0.778
H 1.496 -0.470 -0.375
H 1.085 -0.198 1.309
H 0.833 1.889 -0.066
H -1.131 0.372 -1.321

Bonds of each atom but hydrogen, with their lengths:
O1: C2 1.209
C2: O1 1.209, C3 1.505, H7 1.103
C3: C2 1.505, C4 1.517, H8 1.093, H9 1.090
C4: C3 1.517, O5 1.368, F6 1.393, H10 1.088
O5: C4 1.368, H11 0.966
F6: C4 1.393

Double bond: O1=C2

SMILES: O=CC[C@@H](O)F


16
C8H7Cl
C 0.548 2.210 -1.743
C -0.258 1.165 -1.534
C -0.178 0.208 -0.423
C -1.093 -0.845 -0.371
C -1.055 -1.775 0.661
C -0.103 -1.672 1.666
C 0.807 -0.621 1.611
Cl 2.002 -0.475 2.856
C 0.782 0.311 0.589
H 0.400 2.855 -2.595
H 1.368 2.452 -1.081
H -1.059 0.980 -2.240
H -1.839 -0.934 -1.149
H -1.770 -2.586 0.686
H -0.058 -2.384 2.476
H 1.507 1.111 0.589

Bonds of each atom but hydrogen, with their lengths:
C1: C2 1.336, H10 1.079, H11 1.081
C2: C1 1.336, C3 1.469, H12 1.084
C3: C2 1.469, C4 1.396, C9 1.399
C4: C3 1.396, C5 1.390, H13 1.082
C5: C4 1.390, C6 1.388, H14 1.081
C6: C5 1.388, C7 1.391, H15 1.079
C7: C6 1.391, Cl8 1.732, C9 1.383
Cl8: C7 1.732
C9: C3 1.399, C7 1.383, H16 1.080

Double bond: C1=C2
Aromatic bonds: C3:C4, C3:C9, C4:C5, C5:C6, C6:C7, C7:C9

SMILES: C=Cc1cccc(Cl)c1